# Proton affinities (computed, isolated molecules, 298.15 K, ±0.02 eV)

## CC(=O)OC1CN(C(F)(F)F)CCO1

ion formed,atom,proton affinity (eV)
CC(=O)OC1C[NH+](C(F)(F)F)CCO1,N,8.776
CC(=[OH+])OC1CN(C(F)(F)F)CCO1,O,8.649
CC(=O)OC1CN(C(F)(F)F)CC[OH+]1,O,8.463
CC(=O)[OH+]C1CN(C(F)(F)F)CCO1,O,7.877

## CNC(=O)CCC(C)=O

ion formed,atom,proton affinity (eV)
CNC(=[OH+])CCC(C)=O,O,9.787